**Computed conformers (gas phase, atoms numbered as in the SMILES, hydrogens last, machine-learned potential, ±0.1 kcal/mol)**

**O=C(Nc1ccccn1)[C@H]1CC[C@@H]2Cc3cnncc3C[C@H]2C1**

{"conformer": "1", "shape": "O1-C2-N3-C4 0°; C2-N3-C4-C5 0°; O1-C2-C10-C11 -66°; C2 on C10 equatorial; C14 on C13 equatorial; C21 on C22 equatorial", "relative_energy_kcal_per_mol": 0.00}
{"conformer": "2", "shape": "O1-C2-N3-C4 -1°; C2-N3-C4-C5 0°; O1-C2-C10-C11 173°; C2 on C10 equatorial; C14 on C13 equatorial; C21 on C22 equatorial", "relative_energy_kcal_per_mol": 0.98}
{"conformer": "3", "shape": "O1-C2-N3-C4 -1°; C2-N3-C4-C5 2°; O1-C2-C10-C11 67°; C2 on C10 equatorial; C14 on C13 equatorial; C21 on C22 equatorial", "relative_energy_kcal_per_mol": 1.17}
{"conformer": "4", "shape": "O1-C2-N3-C4 -2°; C2-N3-C4-C5 2°; O1-C2-C10-C11 -150°; C2 on C10 equatorial; C14 on C13 equatorial; C21 on C22 equatorial", "relative_energy_kcal_per_mol": 1.45}
{"conformer": "5", "shape": "O1-C2-N3-C4 176°; C2-N3-C4-C5 -179°; O1-C2-C10-C11 -19°; C2 on C10 equatorial; C14 on C13 equatorial; C21 on C22 equatorial", "relative_energy_kcal_per_mol": 3.78}

**O=C(Nc1ccccn1)[C@H]1CC[C@@H]2Cc3cnncc3C[C@@H]2C1**

{"conformer": "1", "shape": "O1-C2-N3-C4 2°; C2-N3-C4-C5 -2°; O1-C2-C10-C11 -64°; C2 on C10 equatorial; C14 on C13 equatorial; C21 on C22 axial", "relative_energy_kcal_per_mol": 0.00}
{"conformer": "2", "shape": "O1-C2-N3-C4 2°; C2-N3-C4-C5 -4°; O1-C2-C10-C11 135°; C2 on C10 equatorial; C14 on C13 equatorial; C21 on C22 axial", "relative_energy_kcal_per_mol": 1.39}
{"conformer": "3", "shape": "O1-C2-N3-C4 175°; C2-N3-C4-C5 -179°; O1-C2-C10-C11 -21°; C2 on C10 equatorial; C14 on C13 equatorial; C21 on C22 axial", "relative_energy_kcal_per_mol": 3.15}
{"conformer": "4", "shape": "O1-C2-N3-C4 -176°; C2-N3-C4-C5 -179°; O1-C2-C10-C11 -101°; C2 on C10 equatorial; C14 on C13 equatorial; C21 on C22 axial", "relative_energy_kcal_per_mol": 3.68}

**CO/N=C(/C(=O)O)[C@H]1S[C@H](NN)N[C@@H]2C[C@@]21N**

{"conformer": "1", "shape": "C1-O2-N3-C4 -179°; N3-C4-C5-O6 174°; C4-C5-O7-H21 179°; N3-C4-C8-S9 145°; S9-C10-N11-N12 54°", "relative_energy_kcal_per_mol": 0.00}
{"conformer": "2", "shape": "C1-O2-N3-C4 -179°; N3-C4-C5-O6 148°; C4-C5-O7-H21 178°; N3-C4-C8-S9 147°; S9-C10-N11-N12 -56°", "relative_energy_kcal_per_mol": 0.17}
{"conformer": "3", "shape": "C1-O2-N3-C4 175°; N3-C4-C5-O6 -7°; C4-C5-O7-H21 180°; N3-C4-C8-S9 -39°; S9-C10-N11-N12 -61°", "relative_energy_kcal_per_mol": 0.37}
{"conformer": "4", "shape": "C1-O2-N3-C4 -176°; N3-C4-C5-O6 -54°; C4-C5-O7-H21 -2°; N3-C4-C8-S9 152°; S9-C10-N11-N12 -70°; hydrogen bond O7-H···N17 1.81 Å", "relative_energy_kcal_per_mol": 1.29}